Calculated forces (±0.00018 hartree/bohr), one bond to hydrogen stretched or pressed. Atoms in the order of the SMILES, hydrogens last

| molecule | bond | relaxed length (bohr) | length (bohr) | force on H, away from its neighbour (hartree/bohr) | energy above the relaxed shape (hartree) |
| --- | --- | --- | --- | --- | --- |
| Cc1ccc([C@@H]2C(=O)N[C@H]2P(C)C)cc1 | C3–H19 | 2.047 | 1.883 | 0.0746 | 0.0056 |